Calculated reaction energies (isolated molecules, 298.15 K, ±0.3 kcal/mol)

reaction: reaction enthalpy (kcal/mol) | ΔG (kcal/mol) | log10 K
vinyl chloride (C=CCl) ⇌ chloroacetylene (C#CCl) + hydrogen ([H][H]): 49.7 | 42.0 | -30.8